Electron affinities of radicals (computed, isolated molecules, 298.15 K, machine-learned potential, ±0.6 kcal/mol)

radical: anion; electron affinity (kcal/mol)
- COCOc1cccc([NH])c1: COCOc1cccc([NH-])c1; 38.7
- COCOc1cccc([O])c1: COCOc1cccc([O-])c1; 52.9
- [CH2]C(=O)Oc1cccc(OCOC)c1: [CH2-]C(=O)Oc1cccc(OCOC)c1; 50.2
- [CH2]S(=O)(=O)c1cccc(OCOC)c1: [CH2-]S(=O)(=O)c1cccc(OCOC)c1; 54.2
- COc1cccc(O[CH]C(=O)O)c1: COc1cccc(O[CH-]C(=O)O)c1; 44.2
- COc1cccc(OCC([O])=O)c1: COc1cccc(OCC(=O)[O-])c1; 90.4